Isomers (computed, gas phase, 298.15 K)

C10H16O2 (±0.9 kJ/mol)

{"isomer": "C=C[C@@H](O/C=C/C(C)C)[C@@H]1CO1", "enthalpy_above_the_lowest_of_these_kj_per_mol": 0.0}
{"isomer": "C=C[C@@H](O/C=C\\C(C)C)[C@H]1CO1", "enthalpy_above_the_lowest_of_these_kj_per_mol": 0.4}
{"isomer": "C=C[C@@H](O/C=C\\C(C)C)[C@@H]1CO1", "enthalpy_above_the_lowest_of_these_kj_per_mol": 1.0}
{"isomer": "C=C[C@@H](O/C=C/C(C)C)[C@H]1CO1", "enthalpy_above_the_lowest_of_these_kj_per_mol": 2.0}

C8H7ClFN3O4 (±1.1 kJ/mol)

{"isomer": "C=CN(C(=O)O[C@@H](F)Cl)/C(=C/O)c1conn1", "enthalpy_above_the_lowest_of_these_kj_per_mol": 0.0}
{"isomer": "C=CN(C(=O)O[C@@H](F)Cl)/C(=C\\O)c1conn1", "enthalpy_above_the_lowest_of_these_kj_per_mol": 10.9}

C11H19BrO (±2 kJ/mol)

{"isomer": "CC(C)(C)[C@@H]1C[C@@H](Br)CC[C@H]1C=O", "enthalpy_above_the_lowest_of_these_kj_per_mol": 0.0}
{"isomer": "CCO[C@@]12CC[C@@H](Br)[C@@H]1C[C@@H](C)C2", "enthalpy_above_the_lowest_of_these_kj_per_mol": 9.8}
{"isomer": "CCO[C@@H]1[C@@H]2CCC[C@H]2CC[C@H]1Br", "enthalpy_above_the_lowest_of_these_kj_per_mol": 13.5}